Calculated electron affinities of radicals (gas phase, 298.15 K, machine-learned potential, ±1.8 kJ/mol):

radical: anion; electron affinity (kJ/mol)
- NC1[N]C1C1CO1: NC1[N-]C1C1CO1; 134.2